## Calculated conformers (gas phase, atoms numbered as in the SMILES, hydrogens last, ±0.1 kcal/mol)

### Fc1ccc(N2C[C@H]2[C@@H]2CO2)cc1

conformer,shape,ΔE (kcal/mol)
1,C4-C5-N6-C7 48°; C7-C8-C9-C10 -127°,0.00
2,C4-C5-N6-C7 -60°; C7-C8-C9-C10 -13°,0.79
3,C4-C5-N6-C7 -52°; C7-C8-C9-C10 10°,0.80

### Fc1ccc(N2C[C@H]2Cc2ccccc2)cc1

conformer,shape,ΔE (kcal/mol)
1,C4-C5-N6-C7 -53°; C7-C8-C9-C10 150°; C8-C9-C10-C11 -77°,0.00
2,C4-C5-N6-C7 -55°; C7-C8-C9-C10 -88°; C8-C9-C10-C11 90°,1.64
3,C4-C5-N6-C7 131°; C7-C8-C9-C10 -85°; C8-C9-C10-C11 97°,1.68
4,C4-C5-N6-C7 41°; C7-C8-C9-C10 -90°; C8-C9-C10-C11 -90°,2.89
5,C4-C5-N6-C7 38°; C7-C8-C9-C10 5°; C8-C9-C10-C11 108°,3.13

### Fc1ccc(N2C[C@H]2S)cc1

conformer,shape,ΔE (kcal/mol)
1,C4-C5-N6-C7 -145°; C7-C8-S9-H17 150°,0.00
2,C4-C5-N6-C7 131°; C7-C8-S9-H17 -94°,0.26
3,C4-C5-N6-C7 131°; C7-C8-S9-H17 38°,0.31
4,C4-C5-N6-C7 43°; C7-C8-S9-H17 -90°,1.56
5,C4-C5-N6-C7 -148°; C7-C8-S9-H17 -92°,3.20

### N#C[C@H]1CN1c1cccs1

conformer,shape,ΔE (kcal/mol)
1,C4-N5-C6-C7 39°,0.00
2,C4-N5-C6-C7 138°,0.55

### N#CC[C@H]1C[N@]1Cc1ccccc1

conformer,shape,ΔE (kcal/mol)
1,C2-C3-C4-C5 88°; C5-N6-C7-C8 -151°; N6-C7-C8-C9 120°,0.00
2,C2-C3-C4-C5 88°; C5-N6-C7-C8 -150°; N6-C7-C8-C9 -50°,0.01
3,C2-C3-C4-C5 90°; C5-N6-C7-C8 -149°; N6-C7-C8-C9 -67°,0.03
4,C2-C3-C4-C5 -151°; C5-N6-C7-C8 -150°; N6-C7-C8-C9 -39°,0.50
5,C2-C3-C4-C5 -152°; C5-N6-C7-C8 84°; N6-C7-C8-C9 -112°,0.51

### N#CC[C@H]1C[N@@]1Cc1ccccc1

conformer,shape,ΔE (kcal/mol)
1,C2-C3-C4-C5 90°; C5-N6-C7-C8 146°; N6-C7-C8-C9 -145°,0.00
2,C2-C3-C4-C5 -163°; C5-N6-C7-C8 146°; N6-C7-C8-C9 39°,0.72
3,C2-C3-C4-C5 -145°; C5-N6-C7-C8 -88°; N6-C7-C8-C9 -54°,0.74